Bonds broken and formed, calculated (gas phase, 298.15 K, bond dissociation enthalpies in kcal/mol, ±0.6 kcal/mol)

O=C(O)CC(=O)OCC1CC1 + ClCl → O=C(O)CC(=O)OCC1CC1Cl + Cl
Broken: C-H in O=C(O)CC(=O)OCC1CC1 109.1, Cl-Cl in ClCl 57.8
Formed: C-Cl in O=C(O)CC(=O)OCC1CC1Cl 91.4, H-Cl in Cl 103.0
ΔH = 166.9 - 194.4 = -27.5 kcal/mol

O=C(O)CCC(=O)OC[N+](=O)[O-] + [H][H] → C[N+](=O)[O-] + O=C(O)CCC(=O)O
Broken: C-O in O=C(O)CCC(=O)OC[N+](=O)[O-] 89.2, H-H in [H][H] 104.1
Formed: C-H in C[N+](=O)[O-] 101.0, O-H in O=C(O)CCC(=O)O 110.7
ΔH = 193.3 - 211.7 = -18.4 kcal/mol